Acidities, calculated (isolated molecules, 298.15 K, from a machine-learned potential, ±0.6 kcal/mol)

CC(=O)Nc1ccc2cc(C(N)=O)oc2c1:

ion formed	atom	deprotonation enthalpy (kcal/mol)
CC(=O)[N-]c1ccc2cc(C(N)=O)oc2c1	N	340.6
CC(=O)Nc1ccc2cc(C([NH-])=O)oc2c1	N	353.0
[CH2-]C(=O)Nc1ccc2cc(C(N)=O)oc2c1	C	361.7

COC(=O)c1cccc(C=CCS)c1:

ion formed	atom	deprotonation enthalpy (kcal/mol)
COC(=O)c1cccc(C=CC[S-])c1	S	346.3